Calculated positions (Å), relaxed positions (Å), forces (eV/Å, ±0.009) and work on the way back, half of force times distance (eV), distorted molecules. Atoms in the order of the SMILES, hydrogens last

# CC(C)/C=N\OC(=O)COC(F)(F)F

atom,x (Å),y (Å),z (Å),x0 (Å),y0 (Å),z0 (Å),Fx (eV/Å),Fy (eV/Å),Fz (eV/Å),work (eV)
C1,0.114,2.060,1.997,0.091,2.042,2.017,-1.090,-0.960,1.569,0.037
C2,-0.953,0.944,1.986,-0.962,0.930,1.997,-0.100,-0.228,-0.040,0.002
C3,-2.195,1.308,2.813,-2.178,1.300,2.837,1.863,-0.808,1.745,0.040
C4,-1.356,0.631,0.563,-1.377,0.669,0.581,-2.665,3.580,3.105,0.124
N5,-0.818,-0.054,-0.277,-0.796,-0.060,-0.289,2.656,-2.982,-2.810,0.055
O6,0.371,-0.679,0.301,0.360,-0.665,0.279,-0.854,0.449,-0.492,0.013
C7,1.012,-1.436,-0.617,1.025,-1.459,-0.611,0.427,-0.233,0.507,0.007
O8,1.988,-2.005,-0.251,1.997,-2.041,-0.245,0.542,-0.434,-0.121,0.010
C9,0.439,-1.509,-1.998,0.440,-1.530,-2.011,-1.158,-2.839,-0.506,0.033
O10,1.250,-2.452,-2.837,1.217,-2.410,-2.809,-2.001,1.285,2.248,0.091
C11,2.101,-1.817,-3.578,2.142,-1.815,-3.576,3.402,-0.018,-0.863,0.069
F12,1.582,-1.059,-4.527,1.587,-1.050,-4.528,-0.429,0.335,-0.184,0.001
F13,2.842,-2.779,-4.197,2.857,-2.751,-4.164,-0.323,1.166,0.592,0.024
F14,2.979,-0.958,-2.883,2.957,-1.017,-2.883,-1.389,-1.466,-0.869,0.059
H15,-0.305,2.952,1.619,-0.314,2.963,1.595,-0.282,1.043,-0.752,0.016
H16,0.969,1.738,1.472,0.972,1.754,1.448,1.005,-0.104,-0.677,0.009
H17,0.375,2.274,3.040,0.393,2.244,3.044,0.093,-0.158,-0.194,0.003
H18,-0.506,0.034,2.388,-0.506,0.020,2.387,0.016,0.077,0.057,-0.001
H19,-2.902,0.492,2.834,-2.917,0.500,2.845,-0.311,-0.036,-0.086,0.002
H20,-2.621,2.207,2.479,-2.654,2.202,2.451,-0.816,1.122,-0.601,0.019
H21,-1.864,1.496,3.884,-1.879,1.494,3.866,-0.415,-0.276,-1.207,0.014
H22,-2.237,1.160,0.161,-2.261,1.162,0.188,0.269,-0.263,0.247,0.000
H23,-0.611,-1.942,-1.983,-0.564,-1.942,-1.969,1.461,0.442,0.061,0.035
H24,0.355,-0.568,-2.448,0.372,-0.539,-2.451,0.097,1.309,-0.729,0.021

Sum of the work: 0.681 eV. Energy above the relaxed shape: 0.691 eV

# FC(F)(F)c1ccc([C@@H]2O[C@H]2Br)cc1

atom,x (Å),y (Å),z (Å),x0 (Å),y0 (Å),z0 (Å),Fx (eV/Å),Fy (eV/Å),Fz (eV/Å),work (eV)
F1,-1.105,-3.774,0.019,-1.132,-3.830,0.005,1.621,-0.932,2.612,-0.014
C2,-1.870,-2.706,-0.152,-1.874,-2.746,-0.254,-0.401,-2.242,-1.370,0.116
F3,-2.284,-3.037,-1.352,-2.349,-2.878,-1.495,-2.125,1.343,-2.391,0.347
F4,-2.886,-2.729,0.685,-2.923,-2.790,0.578,-0.563,-0.301,0.674,-0.016
C5,-1.168,-1.482,-0.097,-1.083,-1.484,-0.078,4.249,7.076,2.786,0.200
C6,-0.993,-0.421,-1.095,-1.028,-0.529,-1.084,-4.009,-8.115,1.503,0.517
C7,-0.344,0.648,-0.920,-0.295,0.636,-0.888,5.777,5.011,4.932,0.190
C8,0.472,0.847,0.379,0.379,0.844,0.311,-3.360,0.659,-5.148,0.330
C9,1.194,2.048,0.630,1.200,2.059,0.521,2.301,1.587,-3.997,0.233
O10,1.024,3.185,-0.490,0.979,3.160,-0.387,-0.008,-1.892,2.233,0.139
C11,2.230,2.448,-0.506,2.196,2.488,-0.461,-3.227,2.124,4.374,0.196
Br12,3.636,3.483,0.115,3.755,3.444,0.098,1.469,0.529,0.203,0.075
C13,0.289,-0.114,1.292,0.305,-0.113,1.322,7.498,8.036,4.973,0.139
C14,-0.502,-1.033,1.204,-0.419,-1.279,1.129,-8.509,-13.741,-3.690,1.475
H15,-1.570,-0.639,-1.915,-1.554,-0.691,-2.012,-0.969,0.080,-2.418,0.107
H16,-0.306,1.416,-1.618,-0.258,1.394,-1.658,0.045,1.186,-1.092,0.010
H17,1.397,2.325,1.662,1.367,2.366,1.547,0.076,0.528,-0.456,0.036
H18,2.379,2.015,-1.405,2.388,1.920,-1.362,0.729,-2.116,-2.405,0.052
H19,0.793,0.021,2.307,0.818,0.053,2.260,-0.418,-0.083,-1.379,0.026
H20,-0.513,-1.902,1.906,-0.473,-2.024,1.909,-0.174,1.262,0.054,-0.080

Sum of the work: 4.077 eV. Energy above the relaxed shape: 4.121 eV